## Calculated electron affinities of radicals (gas phase, 298.15 K, ±2 kJ/mol)

{"radical": "COC(=O)[C]1OC1C", "anion": "COC(=O)[C-]1OC1C", "electron_affinity_kj_per_mol": 141}
{"radical": "COC(=O)[C]1OC1B(O)O", "anion": "COC(=O)[C-]1OC1B(O)O", "electron_affinity_kj_per_mol": 171}
{"radical": "COC(=O)C1OC1B([O])O", "anion": "COC(=O)C1OC1B([O-])O", "electron_affinity_kj_per_mol": 332}